## Torsional profiles (computed, isolated molecules, the rest relaxed at each angle, atoms numbered as in the SMILES, hydrogens last, ±0.1 kcal/mol)

### C#CC[C@@H]1C(=O)NC(=O)[C@@H]1c1ccccc1

{"c8_c10_c11_c12_angle_degrees": 0, "torsional_energy_kcal_per_mol": 2.0}
{"c8_c10_c11_c12_angle_degrees": 60, "torsional_energy_kcal_per_mol": 6.2}
{"c8_c10_c11_c12_angle_degrees": 120, "torsional_energy_kcal_per_mol": 0.2}
{"c8_c10_c11_c12_angle_degrees": 180, "torsional_energy_kcal_per_mol": 2.1}
{"c8_c10_c11_c12_angle_degrees": 240, "torsional_energy_kcal_per_mol": 6.3}
{"c8_c10_c11_c12_angle_degrees": 300, "torsional_energy_kcal_per_mol": 0.2}

### CC(=O)S

{"c1_c2_s4_h8_angle_degrees": 0, "torsional_energy_kcal_per_mol": 0.9}
{"c1_c2_s4_h8_angle_degrees": 60, "torsional_energy_kcal_per_mol": 6.1}
{"c1_c2_s4_h8_angle_degrees": 120, "torsional_energy_kcal_per_mol": 6.1}
{"c1_c2_s4_h8_angle_degrees": 180, "torsional_energy_kcal_per_mol": 0.0}
{"c1_c2_s4_h8_angle_degrees": 240, "torsional_energy_kcal_per_mol": 6.1}
{"c1_c2_s4_h8_angle_degrees": 300, "torsional_energy_kcal_per_mol": 6.1}

### O=C(Cl)C(=O)Cl

{"o1_c2_c4_o5_angle_degrees": 0, "torsional_energy_kcal_per_mol": 2.2}
{"o1_c2_c4_o5_angle_degrees": 60, "torsional_energy_kcal_per_mol": 0.9}
{"o1_c2_c4_o5_angle_degrees": 120, "torsional_energy_kcal_per_mol": 0.7}
{"o1_c2_c4_o5_angle_degrees": 180, "torsional_energy_kcal_per_mol": 0.0}
{"o1_c2_c4_o5_angle_degrees": 240, "torsional_energy_kcal_per_mol": 0.7}
{"o1_c2_c4_o5_angle_degrees": 300, "torsional_energy_kcal_per_mol": 0.9}

### N#CC[C@@H]1C(=O)OC[C@@H]1[C@@H]1CO1

{"c2_c3_c4_c5_angle_degrees": 0, "torsional_energy_kcal_per_mol": 8.7}
{"c2_c3_c4_c5_angle_degrees": 60, "torsional_energy_kcal_per_mol": 2.4}
{"c2_c3_c4_c5_angle_degrees": 120, "torsional_energy_kcal_per_mol": 4.8}
{"c2_c3_c4_c5_angle_degrees": 180, "torsional_energy_kcal_per_mol": 0.0}
{"c2_c3_c4_c5_angle_degrees": 240, "torsional_energy_kcal_per_mol": 4.1}
{"c2_c3_c4_c5_angle_degrees": 300, "torsional_energy_kcal_per_mol": 4.2}

### BrCCC1CC1

{"br1_c2_c3_c4_angle_degrees": 0, "torsional_energy_kcal_per_mol": 5.6}
{"br1_c2_c3_c4_angle_degrees": 60, "torsional_energy_kcal_per_mol": 0.1}
{"br1_c2_c3_c4_angle_degrees": 120, "torsional_energy_kcal_per_mol": 3.6}
{"br1_c2_c3_c4_angle_degrees": 180, "torsional_energy_kcal_per_mol": 0.0}
{"br1_c2_c3_c4_angle_degrees": 240, "torsional_energy_kcal_per_mol": 3.6}
{"br1_c2_c3_c4_angle_degrees": 300, "torsional_energy_kcal_per_mol": 0.1}